Calculated reaction thermochemistry (gas phase, 298.15 K, ±0.7 kcal/mol)

reaction: ΔH (kcal/mol), Gibbs energy of reaction (kcal/mol)
CCc1[nH]c(F)cc1[N+](=O)[O-] + O → CCc1ccc(F)[nH]1 + O[N+](=O)[O-]: 31.5, 29.7
CCc1cc(Cl)c(F)[nH]1 + Cl → CCc1ccc(F)[nH]1 + ClCl: 25.4, 25.0
CC(Cl)c1ccc(F)[nH]1 + Cl → CCc1ccc(F)[nH]1 + ClCl: 31.2, 30.2
CCc1cc([N+](=O)[O-])c(F)[nH]1 + O → CCc1ccc(F)[nH]1 + O[N+](=O)[O-]: 27.9, 26.4
CC + Cc1ccc(F)[nH]1 → CCc1ccc(F)[nH]1 + C: -2.4, -1.6
Fc1ccc(CCCl)[nH]1 + Cl → CCc1ccc(F)[nH]1 + ClCl: 29.7, 28.8
CCc1[nH]c(F)cc1Cl + Cl → CCc1ccc(F)[nH]1 + ClCl: 27.8, 27.3
CC(=O)Nc1ccc(CCCl)[nH]1 + Cl → CCc1ccc(NC(C)=O)[nH]1 + ClCl: 29.0, 28.5
CC(=O)Nc1ccc(C(C)Cl)[nH]1 + Cl → CCc1ccc(NC(C)=O)[nH]1 + ClCl: 30.9, 29.9
CCc1cc([N+](=O)[O-])c(NC(C)=O)[nH]1 + O → CCc1ccc(NC(C)=O)[nH]1 + O[N+](=O)[O-]: 37.9, 35.9
CC(=O)O + CCc1ccc(N)[nH]1 → CCc1ccc(NC(C)=O)[nH]1 + O: -6.4, -4.0
CC + CCc1ccc(NC=O)[nH]1 → CCc1ccc(NC(C)=O)[nH]1 + C: -9.0, -8.8
CCc1[nH]c(NC(C)=O)cc1Cl + Cl → CCc1ccc(NC(C)=O)[nH]1 + ClCl: 28.3, 27.9
CCc1[nH]c(NC(C)=O)cc1[N+](=O)[O-] + O → CCc1ccc(NC(C)=O)[nH]1 + O[N+](=O)[O-]: 32.9, 31.2
CCc1cc(Cl)c(NC(C)=O)[nH]1 + Cl → CCc1ccc(NC(C)=O)[nH]1 + ClCl: 28.9, 28.5
CC(Cl)c1ccc(O)[nH]1 + Cl → CCc1ccc(O)[nH]1 + ClCl: 31.7, 30.7
Oc1ccc(CCCl)[nH]1 + Cl → CCc1ccc(O)[nH]1 + ClCl: 29.8, 28.8
CCc1cc([N+](=O)[O-])c(O)[nH]1 + O → CCc1ccc(O)[nH]1 + O[N+](=O)[O-]: 39.4, 36.9
CCc1[nH]c(O)cc1Cl + Cl → CCc1ccc(O)[nH]1 + ClCl: 28.4, 27.9
CCc1cc(Cl)c(O)[nH]1 + Cl → CCc1ccc(O)[nH]1 + ClCl: 28.4, 27.8
CC + Cc1ccc(O)[nH]1 → CCc1ccc(O)[nH]1 + C: -2.3, -1.6
CCc1[nH]c(O)cc1[N+](=O)[O-] + O → CCc1ccc(O)[nH]1 + O[N+](=O)[O-]: 33.0, 31.1